**Bond lengths and angles, computed (isolated molecules, atoms numbered as in the SMILES, hydrogens last)**

CN[C@H]1[C@H](B(O)O)[C@H](Cl)CS[C@@H]1NO

bond: length (Å)
C1-N2: 1.456
N2-C3: 1.463
C3-C4: 1.536
C4-B5: 1.592
B5-O6: 1.362
B5-O7: 1.365
C4-C8: 1.523
C8-Cl9: 1.808
C8-C10: 1.518
C10-S11: 1.803
S11-C12: 1.823
C12-N13: 1.459
N13-O14: 1.438
C12-C3: 1.530
C1-H15: 1.088
C1-H16: 1.089
C1-H17: 1.094
N2-H18: 1.011
C3-H19: 1.095
C4-H20: 1.098
O6-H21: 0.960
O7-H22: 0.960
C8-H23: 1.089
C10-H24: 1.089
C10-H25: 1.092
C12-H26: 1.092
N13-H27: 1.016
O14-H28: 0.960

angle: value (degrees)
C1-N2-C3: 115.4
N2-C3-C4: 107.2
N2-C3-C12: 114.5
C4-C3-C12: 111.4
C3-C4-B5: 107.6
C3-C4-C8: 113.3
B5-C4-C8: 116.5
C4-B5-O6: 117.9
C4-B5-O7: 123.7
O6-B5-O7: 118.3
C4-C8-Cl9: 111.5
C4-C8-C10: 112.4
Cl9-C8-C10: 109.5
C8-C10-S11: 114.8

CN[C@H]1[C@H](B(O)O)[C@@H](Cl)CS[C@H]1NO

bond: length (Å)
C1-N2: 1.457
N2-C3: 1.456
C3-C4: 1.537
C4-B5: 1.591
B5-O6: 1.362
B5-O7: 1.361
C4-C8: 1.523
C8-Cl9: 1.805
C8-C10: 1.515
C10-S11: 1.810
S11-C12: 1.832
C12-N13: 1.446
N13-O14: 1.418
C12-C3: 1.534
C1-H15: 1.087
C1-H16: 1.096
C1-H17: 1.089
N2-H18: 1.013
C3-H19: 1.092
C4-H20: 1.097
O6-H21: 0.960
O7-H22: 0.956
C8-H23: 1.088
C10-H24: 1.091
C10-H25: 1.088
C12-H26: 1.090
N13-H27: 1.016
O14-H28: 0.972

angle: value (degrees)
C1-N2-C3: 113.8
N2-C3-C4: 107.8
N2-C3-C12: 113.5
C4-C3-C12: 113.4
C3-C4-B5: 106.4
C3-C4-C8: 111.4
B5-C4-C8: 111.6
C4-B5-O6: 116.0
C4-B5-O7: 125.5
O6-B5-O7: 118.5
C4-C8-Cl9: 108.9
C4-C8-C10: 114.0
Cl9-C8-C10: 107.7
C8-C10-S11: 111.1